Tautomeric equilibria (calculated, gas phase, 298.15 K, ±0.4 kcal/mol)

| tautomer A | tautomer B | ΔH (A to B) (kcal/mol) | ΔG (A to B) (kcal/mol) |
| --- | --- | --- | --- |
| C=C(S)OCN(C)C | CC(=S)OCN(C)C | -15.1 | -15.1 |
| C=C(S)OCP(C)C | CC(=S)OCP(C)C | -14.5 | -14.6 |
| CCOC(S)=CC(F)F | CCOC(=S)CC(F)F | -13.9 | -13.3 |